# Calculated vibrations (isolated molecules, harmonic)

## CNc1conn1, C3H5N3O

Harmonic vibrations (cm^-1): 102, 187, 214, 347, 457, 565, 628, 708, 732, 746, 761, 977, 1037, 1103, 1119, 1159, 1176, 1294, 1331, 1403, 1466, 1499, 1514, 1535, 1680, 3002, 3086, 3149, 3309, 3608
Zero-point energy: 57.0 kcal/mol
Entropy at 298.15 K (vibrations below 60 cm^-1 counted as 60): 329.5 J/(mol K)
Rotational constants (GHz): 7.868, 2.041, 1.645

## C#CC[C@@H](O)[C@@H](O)CC(=O)O, C7H10O4

Harmonic vibrations (cm^-1): 40, 68, 85, 103, 151, 157, 237, 294, 335, 342, 358, 414, 458, 479, 518, 558, 592, 622, 643, 654, 667, 696, 861, 896, 925, 954, 975, 1066, 1094, 1105, 1148, 1179, 1200, 1249, 1252, 1293, 1298, 1334, 1395, 1398, 1418, 1438, 1448, 1467, 1483, 1794, 2173, 3021, 3059, 3070, 3077, 3109, 3119, 3463, 3765, 3774, 3784
Zero-point energy: 105.2 kcal/mol
Entropy at 298.15 K (vibrations below 60 cm^-1 counted as 60): 446.7 J/(mol K)
Rotational constants (GHz): 1.437, 0.761, 0.542

## COC(=O)/N=C/C=C/B(O)O, C5H8BNO4

Harmonic vibrations (cm^-1): 26, 56, 65, 66, 138, 160, 172, 219, 249, 290, 316, 376, 452, 513, 525, 561, 575, 650, 724, 808, 846, 864, 942, 1010, 1020, 1031, 1038, 1074, 1163, 1188, 1225, 1241, 1301, 1319, 1359, 1402, 1443, 1481, 1498, 1508, 1648, 1688, 1771, 3066, 3070, 3118, 3149, 3182, 3188, 3862, 3897
Zero-point energy: 89.4 kcal/mol
Entropy at 298.15 K (vibrations below 60 cm^-1 counted as 60): 460.1 J/(mol K)
Rotational constants (GHz): 4.758, 0.311, 0.296

## COC(=O)/N=C\C=C/B(O)O, C5H8BNO4

Harmonic vibrations (cm^-1): 22, 31, 46, 87, 141, 148, 184, 211, 273, 300, 356, 406, 496, 515, 548, 597, 635, 678, 681, 780, 798, 858, 901, 998, 1013, 1026, 1040, 1066, 1094, 1187, 1222, 1260, 1276, 1322, 1395, 1443, 1466, 1480, 1497, 1509, 1642, 1694, 1785, 3066, 3118, 3148, 3157, 3181, 3194, 3850, 3899
Zero-point energy: 89.7 kcal/mol
Entropy at 298.15 K (vibrations below 60 cm^-1 counted as 60): 454.8 J/(mol K)
Rotational constants (GHz): 3.177, 0.413, 0.398